Relaxed molecules, calculated positions (Å). Atoms in the order of the SMILES, hydrogens last

18
C7H9ClS
S -3.333 -1.539 3.370
C -1.744 -1.273 2.700
C -1.442 -0.698 1.525
C -0.084 -0.536 1.065
C 0.250 0.031 -0.113
C 1.625 0.178 -0.538
C 2.060 0.701 -1.698
C 1.197 1.210 -2.793
Cl 1.411 2.986 -2.994
H -4.023 -1.006 2.356
H -0.957 -1.635 3.351
H -2.236 -0.336 0.880
H 0.706 -0.901 1.715
H -0.543 0.397 -0.755
H 2.373 -0.171 0.165
H 3.127 0.770 -1.870
H 1.469 0.775 -3.751
H 0.140 1.047 -2.615

SMILES: S/C=C/C=C/C=C\CCl

17
C6H10O
C 0.104 1.996 -0.988
C -0.133 0.655 -0.381
C -0.965 -0.303 -0.799
C -0.902 -1.544 0.050
C -0.070 -1.082 1.261
C 0.683 0.169 0.793
O 2.033 -0.087 0.397
H -0.507 2.143 -1.877
H 1.153 2.111 -1.261
H -0.129 2.788 -0.274
H -1.603 -0.217 -1.670
H -0.426 -2.363 -0.495
H -1.889 -1.900 0.343
H -0.743 -0.806 2.072
H 0.619 -1.835 1.637
H 0.775 0.913 1.584
H 1.999 -0.636 -0.391

SMILES: CC1=CCC[C@H]1O